## Calculated reaction energies (gas phase, 298.15 K, ±3 kJ/mol)

| reaction | type | ΔH (kJ/mol) | ΔG (kJ/mol) | log10 K |
| --- | --- | --- | --- | --- |
| Cc1c[nH]c2cc(S)ccc12 + toluene, Cc1ccccc1 → Sc1ccc2c(Cc3ccccc3)c[nH]c2c1 + methane, C | reverse of the exchange of groups with methane | -13.0 | 2.3 | -0.4 |
| CC(O)C=CC=O → CC(=O)C=CC=O + hydrogen, [H][H] | reverse of the hydrogenation of the C=O bond | 59.3 | 22.5 | -3.9 |
| ClC1(c2ccc(C3CC3)cn2)CC1 + hydrogen chloride, Cl → c1cc(C2CC2)ncc1C1CC1 + chlorine, ClCl | reverse of the chlorination of a saturated carbon | 123.2 | 118.6 | -20.8 |
| C=COC(C=CS(C)=O)CC + water, O → C=COC(C=CSC)CC + hydrogen peroxide, OO | reverse of the oxidation of the sulfur atom with hydrogen peroxide | 211.7 | 205.0 | -35.9 |